**Computed molecules in contact (gas phase, best geometry found, against the relaxed molecules far apart, ±0.4 kJ/mol)**

| pair | interaction energy (kJ/mol) | closest contact |
| --- | --- | --- |
| C[C@@H](O)CC#N with CC=O | -24.9 | H···O 2.53 Å |
| C[C@@H](O)[C@@H](O)F with Cc1ccccc1 | -25.1 | F···H 2.53 Å |
| BCN(C)C with Clc1ccccc1 | -25.8 | H···H 2.70 Å |
| C#C[C@@H](C)O with CCO | -34.3 | H···O 1.89 Å |